**Bond dissociation enthalpies, computed (gas phase, 298.15 K, ±0.6 kcal/mol)**

COCC#CC[N+](=O)[O-]

bond: radicals formed | bond dissociation enthalpy (kcal/mol)
C-O: [CH3] + [O]CC#CC[N+](=O)[O-] | 86.1
C-O: C[O] + [CH2]C#CC[N+](=O)[O-] | 73.2
C-C: [CH2]OC + [C]#CC[N+](=O)[O-] | 121.8
C-C: [C]#CCOC + [CH2][N+](=O)[O-] | 120.9
C-H: [CH2]OCC#CC[N+](=O)[O-] + [H] | 97.9
C-H: CO[CH]C#CC[N+](=O)[O-] + [H] | 83.7
C-H: COCC#C[CH][N+](=O)[O-] + [H] | 87.0
C-N: [CH2]C#CCOC + O=[N+][O-] | 46.1

COCC#CCc1ccccc1

C-O: [CH3] + [O]CC#CCc1ccccc1 | 84.3
C-O: C[O] + [CH2]C#CCc1ccccc1 | 71.8
C-C: [CH2]OC + [C]#CCc1ccccc1 | 119.1
C-C: [C]#CCOC + [CH2]c1ccccc1 | 111.4
C-C: [CH2]C#CCOC + [c]1ccccc1 | 90.6
C-H: [CH2]OCC#CCc1ccccc1 + [H] | 96.9
C-H: CO[CH]C#CCc1ccccc1 + [H] | 83.9
C-H: COCC#C[CH]c1ccccc1 + [H] | 78.8
C-H: COCC#CCc1[c]cccc1 + [H] | 112.9
C-H: COCC#CCc1c[c]ccc1 + [H] | 112.6
C-H: COCC#CCc1cc[c]cc1 + [H] | 113.0

COCCC#Cc1ccco1

C-O: [CH3] + [O]CCC#Cc1ccco1 | 83.7
C-O: C[O] + [CH2]CC#Cc1ccco1 | 86.7
C-C: [CH2]OC + [CH2]C#Cc1ccco1 | 71.8
C-C: [CH2]COC + [C]#Cc1ccco1 | 118.1
C-C: [C]#CCCOC + [c]1ccco1 | 146.9
C-H: [CH2]OCCC#Cc1ccco1 + [H] | 96.4
C-H: CO[CH]CC#Cc1ccco1 + [H] | 96.2
C-H: COC[CH]C#Cc1ccco1 + [H] | 86.1
C-H: COCCC#Cc1[c]cco1 + [H] | 120.3
C-H: COCCC#Cc1c[c]co1 + [H] | 119.8
C-H: COCCC#Cc1cc[c]o1 + [H] | 119.7

COc1ccc(C#CCCC#N)cc1

C-O: [CH3] + N#CCCC#Cc1ccc([O])cc1 | 63.7
C-O: C[O] + N#CCCC#Cc1cc[c]cc1 | 102.4
C-C: COc1cc[c]cc1 + [C]#CCCC#N | 141.6
C-C: [C]#Cc1ccc(OC)cc1 + [CH2]CC#N | 120.6
C-C: [CH2]C#Cc1ccc(OC)cc1 + [CH2]C#N | 68.5
C-C: [CH2]CC#Cc1ccc(OC)cc1 + [C]#N | 121.3
C-H: [CH2]Oc1ccc(C#CCCC#N)cc1 + [H] | 97.9
C-H: COc1[c]cc(C#CCCC#N)cc1 + [H] | 112.8
C-H: COc1c[c]c(C#CCCC#N)cc1 + [H] | 113.7
C-H: COc1ccc(C#C[CH]CC#N)cc1 + [H] | 87.0
C-H: COc1ccc(C#CC[CH]C#N)cc1 + [H] | 94.1

COc1ccc(C#CCCC(C)=O)cc1

C-O: [CH3] + CC(=O)CCC#Cc1ccc([O])cc1 | 62.6
C-O: C[O] + CC(=O)CCC#Cc1cc[c]cc1 | 102.1
C-C: COc1cc[c]cc1 + [C]#CCCC(C)=O | 140.7
C-C: [C]#Cc1ccc(OC)cc1 + [CH2]CC(C)=O | 120.1
C-C: [CH2]C#Cc1ccc(OC)cc1 + [CH2]C(C)=O | 70.2
C-C: [CH2]CC#Cc1ccc(OC)cc1 + C[C]=O | 84.8
C-C: COc1ccc(C#CCC[C]=O)cc1 + [CH3] | 84.7
C-H: [CH2]Oc1ccc(C#CCCC(C)=O)cc1 + [H] | 97.7
C-H: COc1[c]cc(C#CCCC(C)=O)cc1 + [H] | 112.6
C-H: COc1c[c]c(C#CCCC(C)=O)cc1 + [H] | 113.5
C-H: COc1ccc(C#C[CH]CC(C)=O)cc1 + [H] | 86.1
C-H: COc1ccc(C#CC[CH]C(C)=O)cc1 + [H] | 93.1
C-H: [CH2]C(=O)CCC#Cc1ccc(OC)cc1 + [H] | 96.4

COc1ccc(C#CCc2ccc(Cl)cc2)cc1

C-O: [CH3] + [O]c1ccc(C#CCc2ccc(Cl)cc2)cc1 | 63.1
C-O: C[O] + Clc1ccc(CC#Cc2cc[c]cc2)cc1 | 102.3
C-C: COc1cc[c]cc1 + [C]#CCc1ccc(Cl)cc1 | 141.5
C-C: [C]#Cc1ccc(OC)cc1 + [CH2]c1ccc(Cl)cc1 | 107.2
C-C: [CH2]C#Cc1ccc(OC)cc1 + Clc1cc[c]cc1 | 88.9
C-Cl: COc1ccc(C#CCc2cc[c]cc2)cc1 + [Cl] | 97.2
C-H: [CH2]Oc1ccc(C#CCc2ccc(Cl)cc2)cc1 + [H] | 97.8
C-H: COc1[c]cc(C#CCc2ccc(Cl)cc2)cc1 + [H] | 113.2
C-H: COc1c[c]c(C#CCc2ccc(Cl)cc2)cc1 + [H] | 113.7
C-H: COc1ccc(C#C[CH]c2ccc(Cl)cc2)cc1 + [H] | 76.7
C-H: COc1ccc(C#CCc2[c]cc(Cl)cc2)cc1 + [H] | 112.7
C-H: COc1ccc(C#CCc2c[c]c(Cl)cc2)cc1 + [H] | 114.2

COc1ccc(C#CCc2ccncc2)cc1

C-O: [CH3] + [O]c1ccc(C#CCc2ccncc2)cc1 | 63.2
C-O: C[O] + C(#Cc1cc[c]cc1)Cc1ccncc1 | 102.2
C-C: COc1cc[c]cc1 + [C]#CCc1ccncc1 | 141.5
C-C: [C]#Cc1ccc(OC)cc1 + [CH2]c1ccncc1 | 108.3
C-C: [CH2]C#Cc1ccc(OC)cc1 + [c]1ccncc1 | 88.0
C-H: [CH2]Oc1ccc(C#CCc2ccncc2)cc1 + [H] | 98.6
C-H: COc1[c]cc(C#CCc2ccncc2)cc1 + [H] | 112.7
C-H: COc1c[c]c(C#CCc2ccncc2)cc1 + [H] | 113.5
C-H: COc1ccc(C#C[CH]c2ccncc2)cc1 + [H] | 77.4
C-H: COc1ccc(C#CCc2[c]cncc2)cc1 + [H] | 112.9
C-H: COc1ccc(C#CCc2c[c]ncc2)cc1 + [H] | 107.3

COc1ccc(CC#CC2CC2)cc1

C-O: [CH3] + [O]c1ccc(CC#CC2CC2)cc1 | 63.1
C-O: C[O] + C(#CC1CC1)Cc1cc[c]cc1 | 101.7
C-C: COc1cc[c]cc1 + [CH2]C#CC1CC1 | 90.2
C-C: [CH2]c1ccc(OC)cc1 + [C]#CC1CC1 | 108.6
C-C: [C]#CCc1ccc(OC)cc1 + [CH]1CC1 | 133.6
C-H: [CH2]Oc1ccc(CC#CC2CC2)cc1 + [H] | 96.8
C-H: COc1[c]cc(CC#CC2CC2)cc1 + [H] | 111.9
C-H: COc1c[c]c(CC#CC2CC2)cc1 + [H] | 111.8
C-H: COc1ccc([CH]C#CC2CC2)cc1 + [H] | 77.5
C-H: COc1ccc(CC#C[C]2CC2)cc1 + [H] | 98.8
C-H: COc1ccc(CC#CC2[CH]C2)cc1 + [H] | 108.9